Electron affinities of radicals, computed (isolated molecules, 298.15 K, ±0.6 kcal/mol)

| radical | anion | electron affinity (kcal/mol) |
| --- | --- | --- |
| [CH2]C(=O)OC(C=C)C1CO1 | C=CC(OC([CH2-])=O)C1CO1 | 47.2 |
| [CH2]C(=O)OC(C=C)OC(=O)CCC(=O)O | C=CC(OC([CH2-])=O)OC(=O)CCC(=O)O | 62.4 |
| C=CC(OC(C)=O)OC(=O)[CH]CC(=O)O | C=CC(OC(C)=O)OC(=O)[CH-]CC(=O)O | 59.8 |
| C=CC(OC(C)=O)OC(=O)C[CH]C(=O)O | C=CC(OC(C)=O)OC(=O)C[CH-]C(=O)O | 49.1 |
| C=CC(OC(C)=O)OC(=O)CCC([O])=O | C=CC(OC(C)=O)OC(=O)CCC(=O)[O-] | 87.0 |
| [CH2]C(=O)OC(C=C)OC(F)(F)F | C=CC(OC([CH2-])=O)OC(F)(F)F | 54.4 |